# Geometry (computed, gas phase, Å, at the energy minimum)

## N#C[C@@H]1NCO[C@H]2OCO[C@H]21, C6H8N2O3

Rotational constants (GHz): 2.053, 0.961, 0.863

19
N#C[C@@H]1NCO[C@H]2OCO[C@H]21 C6H8N2O3
H -0.6851 -3.1649 0.9836
C -0.6186 1.7240 0.3341
C 0.3903 -0.2516 1.1401
H -1.4550 2.3718 0.5716
N -0.7148 1.2850 -1.0301
H 0.3174 2.2774 0.4544
O -0.6779 0.6563 1.2748
O 0.0312 -1.4361 1.7732
H -1.8744 -1.8131 1.0585
H 0.1631 -0.1056 -2.3113
H 1.5427 -1.1987 -0.4187
C -0.8376 -2.0939 0.8746
C 1.6270 1.1297 -1.4909
H -1.5940 0.8043 -1.1734
C 0.5654 -0.7229 -0.3028
C 0.3705 0.3721 -1.3544
O -0.4796 -1.6688 -0.4355
N 2.6302 1.7005 -1.5511
H 1.2989 0.1344 1.6034

## N#C[C@@H]1NN[C@@H]2N[C@H](C#CNO)CC[C@@H]21, C9H13N5O

Rotational constants (GHz): 1.078, 0.345, 0.313

28
N#C[C@@H]1NN[C@@H]2N[C@H](C#CNO)CC[C@@H]21 C9H13N5O
H -0.0557 1.4349 0.0345
H -3.3430 1.2925 -0.3184
C -1.1699 -1.2183 -0.7334
C -0.2809 1.1369 -0.9919
H 1.5976 -1.6792 -1.2390
H 3.7615 1.9328 2.9503
H -3.9734 -0.8550 -0.6662
H 4.7662 -0.2609 2.1182
N 3.8718 0.2032 2.1996
H -0.4382 2.0527 -1.5604
C -2.1014 0.8918 1.3108
C 0.8978 0.3468 -1.5512
C -2.6455 0.5170 -0.0057
N -3.3382 -0.7678 0.1176
C -1.5291 0.2566 -1.0328
H 1.7834 0.9719 -1.6443
H -0.0900 -0.8207 0.9387
H -0.9863 -1.7596 -1.6639
N -2.3417 -1.7839 -0.0497
N -1.6323 1.1689 2.3309
H 0.6489 -0.0188 -2.5495
H -2.0634 -2.0961 0.8722
C 1.2134 -0.8608 -0.6262
O 4.1666 1.6072 2.1421
N 0.0183 -1.3583 0.0841
C 2.2293 -0.4966 0.3585
C 3.0280 -0.1542 1.1951
H -1.9938 0.3171 -2.0198

## N#C[C@@H]1NN[C@@H]2N[C@H](C#CNO)CC[C@H]21, C9H13N5O

Rotational constants (GHz): 1.733, 0.232, 0.214

28
N#C[C@@H]1NN[C@@H]2N[C@H](C#CNO)CC[C@H]21 C9H13N5O
C 1.8457 -0.0527 -0.2816
N -2.9683 3.6515 -1.8239
C -0.3753 1.1571 -0.0230
N -0.6135 -2.2491 1.4132
H 0.7332 -3.1392 2.5665
H 2.6588 -0.2728 -0.9731
H -1.8329 0.0706 0.9053
H -1.1167 -2.6244 0.6147
C -0.0847 -0.9542 1.0180
O -3.8057 4.3342 -0.8779
H -3.6039 3.1658 -2.4426
C -1.3344 2.0541 -0.6605
C 2.4783 -3.3515 0.0829
H -0.0124 1.6568 0.8893
H 0.4901 0.5001 -1.8696
C 0.8447 0.9127 -0.9238
C -2.1349 2.7839 -1.1909
H 0.6334 -1.7358 -0.7993
H 2.4096 -1.9906 1.6513
H -3.5444 5.2507 -0.9981
C 1.0733 -1.2952 0.0998
H 1.3114 1.8738 -1.1354
N -1.0278 -0.1211 0.3206
C 1.7206 -2.4108 0.9142
N 3.0953 -4.0617 -0.5892
H 2.2859 0.4008 0.6115
H 0.3148 -0.4719 1.9282
N 0.5599 -3.0812 1.5736